Computed bond lengths and angles of C[C@H](OCc1ccsn1)c1cccc(C(=O)[C@@H]2NCCO2)c1 (isolated molecules, atoms numbered as in the SMILES, hydrogens last)

bond	length (Å)
C1-C2	1.516
C2-O3	1.427
O3-C4	1.416
C4-C5	1.502
C5:C6	1.421
C6:C7	1.366
C7:S8	1.701
S8:N9	1.645
C2-C10	1.513
C10:C11	1.393
C11:C12	1.392
C12:C13	1.388
C13:C14	1.398
C14-C15	1.485
C15=O16	1.215
C15-C17	1.535
C17-N18	1.438
N18-C19	1.463
C19-C20	1.520
C20-O21	1.427
C14:C22	1.394
N9:C5	1.321
C22:C10	1.390
O21-C17	1.443

angle	value (degrees)
C1-C2-O3	106.8
C1-C2-C10	111.5
O3-C2-C10	111.3
C2-O3-C4	113.6
O3-C4-C5	113.5
C4-C5-C6	125.1
C4-C5-N9	118.9
C6-C5-N9	115.9
C5-C6-C7	110.3
C6-C7-S8	109.0
C7-S8-N9	95.4
S8-N9-C5	109.4
C2-C10-C11	121.1
C2-C10-C22	119.9